## Bond lengths and angles (computed, gas phase, atoms numbered as in the SMILES, hydrogens last)

### C=C(C#N)[C@@]12CCCC[C@@H](S(C)(=O)=O)[C@@H]1COS2

bond,length (Å)
C1=C2,1.339
C2-C3,1.441
C3#N4,1.159
C2-C5,1.516
C5-C6,1.539
C6-C7,1.523
C7-C8,1.519
C8-C9,1.526
C9-C10,1.532
C10-S11,1.805
S11-C12,1.770
S11=O13,1.437
S11=O14,1.435
C10-C15,1.544
C15-C16,1.530
C16-O17,1.420
O17-S18,1.662
C15-C5,1.546
S18-C5,1.864

angle,value (degrees)
C1-C2-C3,118.3
C1-C2-C5,127.7
C3-C2-C5,114.1
C2-C3-N4,177.1
C2-C5-C6,111.5
C2-C5-C15,113.3
C2-C5-S18,107.8
C6-C5-C15,116.4
C6-C5-S18,104.9
C15-C5-S18,101.7
C5-C6-C7,116.7
C6-C7-C8,114.3
C7-C8-C9,114.3
C8-C9-C10,114.1

### C=C(C#N)[C@@]12CCCC[C@H](S(C)(=O)=O)[C@@H]1COS2

bond,length (Å)
C1=C2,1.336
C2-C3,1.440
C3#N4,1.159
C2-C5,1.518
C5-C6,1.544
C6-C7,1.528
C7-C8,1.523
C8-C9,1.523
C9-C10,1.533
C10-S11,1.804
S11-C12,1.768
S11=O13,1.438
S11=O14,1.434
C10-C15,1.535
C15-C16,1.541
C16-O17,1.430
O17-S18,1.655
C15-C5,1.574
S18-C5,1.829

angle,value (degrees)
C1-C2-C3,119.4
C1-C2-C5,127.2
C3-C2-C5,113.4
C2-C3-N4,175.3
C2-C5-C6,107.1
C2-C5-C15,109.2
C2-C5-S18,110.7
C6-C5-C15,116.7
C6-C5-S18,110.1
C15-C5-S18,102.9
C5-C6-C7,117.0
C6-C7-C8,114.3
C7-C8-C9,114.9
C8-C9-C10,112.4

### C=C(C#N)[C@@H]1SCO[C@@H]2CCC[C@@H]21

bond,length (Å)
C1=C2,1.337
C2-C3,1.439
C3#N4,1.159
C2-C5,1.508
C5-S6,1.812
S6-C7,1.811
C7-O8,1.395
O8-C9,1.425
C9-C10,1.515
C10-C11,1.537
C11-C12,1.547
C12-C13,1.537
C13-C5,1.533
C13-C9,1.532

angle,value (degrees)
C1-C2-C3,119.4
C1-C2-C5,126.5
C3-C2-C5,114.1
C2-C3-N4,177.4
C2-C5-S6,111.1
C2-C5-C13,110.9
S6-C5-C13,111.7
C5-S6-C7,94.4
S6-C7-O8,113.1
C7-O8-C9,112.5
O8-C9-C10,106.6
O8-C9-C13,112.5
C10-C9-C13,102.4
C9-C10-C11,103.8

### C=C(C#N)[C@@H]1SCO[C@H]2CCC[C@@H]21

bond,length (Å)
C1=C2,1.339
C2-C3,1.438
C3#N4,1.159
C2-C5,1.506
C5-S6,1.830
S6-C7,1.823
C7-O8,1.401
O8-C9,1.414
C9-C10,1.516
C10-C11,1.546
C11-C12,1.550
C12-C13,1.526
C13-C5,1.528
C13-C9,1.526

angle,value (degrees)
C1-C2-C3,118.4
C1-C2-C5,122.7
C3-C2-C5,119.0
C2-C3-N4,179.2
C2-C5-S6,112.6
C2-C5-C13,116.4
S6-C5-C13,109.0
C5-S6-C7,100.1
S6-C7-O8,114.0
C7-O8-C9,110.2
O8-C9-C10,112.2
O8-C9-C13,112.9
C10-C9-C13,102.5
C9-C10-C11,103.9

### C=C(C#N)c1c(Br)cc(C)c(C(F)(F)F)c1C(=O)O

bond,length (Å)
C1=C2,1.338
C2-C3,1.438
C3#N4,1.158
C2-C5,1.488
C5:C6,1.392
C6-Br7,1.882
C6:C8,1.386
C8:C9,1.390
C9-C10,1.505
C9:C11,1.403
C11-C12,1.510
C12-F13,1.333
C12-F14,1.339
C12-F15,1.339
C11:C16,1.396
C16-C17,1.504
C17=O18,1.200
C17-O19,1.339
C16:C5,1.402

angle,value (degrees)
C1-C2-C3,120.1
C1-C2-C5,122.8
C3-C2-C5,117.0
C2-C3-N4,178.9
C2-C5-C6,121.7
C2-C5-C16,120.4
C6-C5-C16,117.9
C5-C6-Br7,120.3
C5-C6-C8,121.3
Br7-C6-C8,118.3
C6-C8-C9,121.1
C8-C9-C10,118.3
C8-C9-C11,118.2
C10-C9-C11,123.4